Bond dissociation enthalpies (computed, gas phase, 298.15 K, machine-learned potential, ±2 kJ/mol):

C1CCC2CNC2CC1

{"bond": "C-H", "radicals_formed": "C1CC[C]2NCC2CC1 + [H]", "bond_dissociation_enthalpy_kj_per_mol": 386}
{"bond": "C-H", "radicals_formed": "[CH]1NC2CCCCCC12 + [H]", "bond_dissociation_enthalpy_kj_per_mol": 392}
{"bond": "N-H", "radicals_formed": "C1CCC2C[N]C2CC1 + [H]", "bond_dissociation_enthalpy_kj_per_mol": 393}
{"bond": "C-H", "radicals_formed": "[CH]1CCCCC2NCC12 + [H]", "bond_dissociation_enthalpy_kj_per_mol": 407}
{"bond": "C-H", "radicals_formed": "[CH]1CCCCC2CNC12 + [H]", "bond_dissociation_enthalpy_kj_per_mol": 408}
{"bond": "C-H", "radicals_formed": "[CH]1CCCC2CNC2C1 + [H]", "bond_dissociation_enthalpy_kj_per_mol": 409}
{"bond": "C-H", "radicals_formed": "[CH]1CCCC2NCC2C1 + [H]", "bond_dissociation_enthalpy_kj_per_mol": 410}
{"bond": "C-H", "radicals_formed": "[CH]1CCC2CNC2CC1 + [H]", "bond_dissociation_enthalpy_kj_per_mol": 412}
{"bond": "C-H", "radicals_formed": "C1CC[C]2CNC2CC1 + [H]", "bond_dissociation_enthalpy_kj_per_mol": 413}

C1CCC2CNCC2C1

{"bond": "C-H", "radicals_formed": "[CH]1NCC2CCCCC12 + [H]", "bond_dissociation_enthalpy_kj_per_mol": 377}
{"bond": "N-H", "radicals_formed": "C1CCC2C[N]CC2C1 + [H]", "bond_dissociation_enthalpy_kj_per_mol": 382}
{"bond": "C-H", "radicals_formed": "C1CCC2CNC[C]2C1 + [H]", "bond_dissociation_enthalpy_kj_per_mol": 397}
{"bond": "C-H", "radicals_formed": "[CH]1CCCC2CNCC12 + [H]", "bond_dissociation_enthalpy_kj_per_mol": 410}
{"bond": "C-H", "radicals_formed": "[CH]1CCC2CNCC2C1 + [H]", "bond_dissociation_enthalpy_kj_per_mol": 413}